**Proton affinities, calculated (gas phase, 298.15 K, from a machine-learned potential, ±0.5 kcal/mol)**

C=CC1CCC(=O)C(N)C1:

ion formed,atom,proton affinity (kcal/mol)
C=CC1CCC(=O)C([NH3+])C1,N,222.1

C=CC1CCC(=O)C(SC)C1:

ion formed,atom,proton affinity (kcal/mol)
C=CC1CCC(=[OH+])C(SC)C1,O,206.9
C=CC1CCC(=O)C([SH+]C)C1,S,205.1

C=CC1CCC(=O)C([N+](=O)[O-])C1:

ion formed,atom,proton affinity (kcal/mol)
C=CC1CCC(=[OH+])C([N+](=O)[O-])C1,O,197.3

C=CC1CCC(=O)C(c2ccccc2)C1:

ion formed,atom,proton affinity (kcal/mol)
C=CC1CCC(=[OH+])C(c2ccccc2)C1,O,208.8

C=CC1CCC(=O)CC1:

ion formed,atom,proton affinity (kcal/mol)
C=CC1CCC(=[OH+])CC1,O,200.8

C=CC1CCCCC1=O:

ion formed,atom,proton affinity (kcal/mol)
C=CC1CCCCC1=[OH+],O,205.9

CC(=O)C1CC(C(C)C)CCC1=O:

ion formed,atom,proton affinity (kcal/mol)
CC(=O)C1CC(C(C)C)CCC1=[OH+],O,213.5
CC(=[OH+])C1CC(C(C)C)CCC1=O,O,213.4

CC(=O)C1CC(C(F)(F)F)CCC1=O:

ion formed,atom,proton affinity (kcal/mol)
CC(=O)C1CC(C(F)(F)F)CCC1=[OH+],O,205.0
CC(=[OH+])C1CC(C(F)(F)F)CCC1=O,O,205.0

CC(=O)C1CC(C)CCC1=O:

ion formed,atom,proton affinity (kcal/mol)
CC(=[OH+])C1CC(C)CCC1=O,O,212.6
CC(=O)C1CC(C)CCC1=[OH+],O,212.5

CC(=O)C1CC(C=O)CCC1=O:

ion formed,atom,proton affinity (kcal/mol)
CC(=O)C1CC(C=O)CCC1=[OH+],O,208.5
CC(=[OH+])C1CC(C=O)CCC1=O,O,208.0

CC(=O)C1CC(Cl)CCC1=O:

ion formed,atom,proton affinity (kcal/mol)
CC(=[OH+])C1CC(Cl)CCC1=O,O,208.9
CC(=O)C1CC(Cl)CCC1=[OH+],O,208.9

CC(=O)C1CC(F)CCC1=O:

ion formed,atom,proton affinity (kcal/mol)
CC(=O)C1CC(F)CCC1=[OH+],O,208.7
CC(=[OH+])C1CC(F)CCC1=O,O,204.7